# Bonds broken and formed, calculated (gas phase, 298.15 K, bond dissociation enthalpies in kJ/mol, machine-learned potential, ±3 kJ/mol)

CCc1c(CN)cccc1C(F)(F)F + C (methane) → CC (ethane) + Cc1c(CN)cccc1C(F)(F)F; broken C-C in CCc1c(CN)cccc1C(F)(F)F 323.7, C-H in C (methane) 438.0; formed C-C in CC (ethane) 376.5, C-H in Cc1c(CN)cccc1C(F)(F)F 375.2; ΔH 761.7 - 751.7 = 10.0 kJ/mol